## Enthalpies of isomers of C13H13FSi (calculated, isolated molecules, 298.15 K, ±3 kJ/mol)

isomer	enthalpy above the lowest of these (kJ/mol)
Fc1ccc(C[SiH2]c2ccccc2)cc1	0.0
Fc1ccc(-c2cccc(C[SiH3])c2)cc1	12.7
Fc1ccc([C@H]([SiH3])c2ccccc2)cc1	36.9